Conformers, calculated (isolated molecules, atoms numbered as in the SMILES, hydrogens last, machine-learned potential, ±0.004 eV)

**CSc1cnnc(/C=N\c2cnccn2)c1C(F)(F)F**

conformer,shape,relative energy (eV)
1,C1-S2-C3-C4 -5°; N6-C7-C8-N9 -59°; C8-N9-C10-C11 138°; C7-C16-C17-F18 116°,0.000
2,C1-S2-C3-C4 -74°; N6-C7-C8-N9 62°; C8-N9-C10-C11 -140°; C7-C16-C17-F18 117°,0.106
3,C1-S2-C3-C4 -78°; N6-C7-C8-N9 62°; C8-N9-C10-C11 -138°; C7-C16-C17-F18 -121°,0.106
4,C1-S2-C3-C4 80°; N6-C7-C8-N9 61°; C8-N9-C10-C11 -139°; C7-C16-C17-F18 -120°,0.114

**C/N=C(\CC#N)B(O)O**

conformer,shape,relative energy (eV)
1,N2-C3-C4-C5 63°; N2-C3-B7-O8 -1°; C3-B7-O8-H15 0°; C3-B7-O9-H16 179°; hydrogen bond O8-H···N2 2.24 Å,0.000
2,N2-C3-C4-C5 67°; N2-C3-B7-O8 4°; C3-B7-O8-H15 -1°; C3-B7-O9-H16 3°; hydrogen bond O8-H···N2 2.18 Å,0.227

**CO[C@@H]1CC[C@@H](c2ccc(N)cc2)CC1**

conformer,shape,relative energy (eV)
1,C1-O2-C3-C4 -165°; C5-C6-C7-C8 61°; C9-C10-N11-H27 -28°; O2 on C3 equatorial; C7 on C6 equatorial,0.000
2,C1-O2-C3-C4 59°; C5-C6-C7-C8 -117°; C9-C10-N11-H27 -28°; O2 on C3 equatorial; C7 on C6 equatorial,0.091
3,C1-O2-C3-C4 -70°; C5-C6-C7-C8 -8°; C9-C10-N11-H27 27°; O2 on C3 axial; C7 on C6 axial,0.103
4,C1-O2-C3-C4 -170°; C5-C6-C7-C8 -122°; C9-C10-N11-H27 28°; O2 on C3 axial; C7 on C6 axial,0.169
5,C1-O2-C3-C4 -67°; C5-C6-C7-C8 61°; C9-C10-N11-H27 -156°,0.237

**C=Cc1cc(C(=O)O)c(-c2ccccc2)o1**

conformer,shape,relative energy (eV)
1,C1-C2-C3-C4 179°; C4-C5-C6-O7 -179°; C5-C6-O8-H21 180°; C5-C9-C10-C11 -30°,0.000
2,C1-C2-C3-C4 179°; C4-C5-C6-O7 -5°; C5-C6-O8-H21 -178°; C5-C9-C10-C11 -42°,0.043
3,C1-C2-C3-C4 1°; C4-C5-C6-O7 178°; C5-C6-O8-H21 -180°; C5-C9-C10-C11 -152°,0.062
4,C1-C2-C3-C4 0°; C4-C5-C6-O7 -5°; C5-C6-O8-H21 -178°; C5-C9-C10-C11 -42°,0.104

**O=S(=O)(Nc1nnc2nnccc2n1)[C@H]1CC[C@H]2[C@@H]1CS[C@H]2Cl**

conformer,shape,relative energy (eV)
1,O1-S2-N4-C5 -45°; S2-N4-C5-N6 164°; O1-S2-C15-C16 179°,0.000
2,O1-S2-N4-C5 -163°; S2-N4-C5-N6 -36°; O1-S2-C15-C16 -48°,0.058
3,O1-S2-N4-C5 -34°; S2-N4-C5-N6 -34°; O1-S2-C15-C16 177°,0.073
4,O1-S2-N4-C5 161°; S2-N4-C5-N6 39°; O1-S2-C15-C16 -67°,0.087

**CCOC(=O)c1cccc(CO)c1**

conformer,shape,relative energy (eV)
1,C1-C2-O3-C4 -180°; C2-O3-C4-O5 0°; O3-C4-C6-C7 -3°; C9-C10-C11-O12 -48°; C10-C11-O12-H24 -58°,0.000
2,C1-C2-O3-C4 -82°; C2-O3-C4-O5 -1°; O3-C4-C6-C7 -1°; C9-C10-C11-O12 -48°; C10-C11-O12-H24 -57°,0.005
3,C1-C2-O3-C4 83°; C2-O3-C4-O5 2°; O3-C4-C6-C7 -177°; C9-C10-C11-O12 59°; C10-C11-O12-H24 55°,0.011
4,C1-C2-O3-C4 179°; C2-O3-C4-O5 0°; O3-C4-C6-C7 -2°; C9-C10-C11-O12 -7°; C10-C11-O12-H24 178°,0.030
5,C1-C2-O3-C4 -82°; C2-O3-C4-O5 -1°; O3-C4-C6-C7 -1°; C9-C10-C11-O12 -7°; C10-C11-O12-H24 176°,0.036